## Bond strengths (computed, isolated molecules, 298.15 K, ±0.5 kcal/mol)

### FC(F)(F)c1cccc(Br)n1

bond: radicals formed, bond dissociation enthalpy (kcal/mol)
C-F: [F] (fluorine atom) + F[C](F)c1cccc(Br)n1, 118.2
C-C: F[C](F)F + Brc1ccc[c]n1, 104.4
C-Br: FC(F)(F)c1ccc[c]n1 + [Br] (bromine atom), 77.5
C-H: FC(F)(F)c1[c]ccc(Br)n1 + [H] (hydrogen atom), 115.4
C-H: FC(F)(F)c1c[c]cc(Br)n1 + [H] (hydrogen atom), 113.1
C-H: FC(F)(F)c1cc[c]c(Br)n1 + [H] (hydrogen atom), 114.9

### O=C(O)CCC[N+](=O)[O-]

C-O: O=[C]CCC[N+](=O)[O-] + [OH] (hydroxyl radical), 110.4
C-C: O=[C]O + [CH2]CC[N+](=O)[O-], 93.8
C-C: [CH2]C(=O)O + [CH2]C[N+](=O)[O-], 88.0
C-C: [CH2]CC(=O)O + [CH2][N+](=O)[O-], 91.3
O-H: [O]C(=O)CCC[N+](=O)[O-] + [H] (hydrogen atom), 111.2
C-H: O=C(O)[CH]CC[N+](=O)[O-] + [H] (hydrogen atom), 95.2
C-H: O=C(O)C[CH]C[N+](=O)[O-] + [H] (hydrogen atom), 100.6
C-H: O=C(O)CC[CH][N+](=O)[O-] + [H] (hydrogen atom), 96.7
C-N: [CH2]CCC(=O)O + O=[N+][O-], 62.6

### O=C(O)C=CC=NOc1ccccc1

C-O: O=[C]C=CC=NOc1ccccc1 + [OH] (hydroxyl radical), 109.0
C-C: O=[C]O + [CH]=CC=NOc1ccccc1, 105.2
C-C: [CH]=CC(=O)O + [CH]=NOc1ccccc1, 113.5
N-O: [N]=CC=CC(=O)O + [O]c1ccccc1 (phenoxy radical), 36.2
C-O: [O]N=CC=CC(=O)O + [c]1ccccc1 (phenyl radical), 79.7
O-H: [O]C(=O)C=CC=NOc1ccccc1 + [H] (hydrogen atom), 110.2
C-H: O=C(O)[C]=CC=NOc1ccccc1 + [H] (hydrogen atom), 113.5
C-H: O=C(O)C=[C]C=NOc1ccccc1 + [H] (hydrogen atom), 104.5
C-H: O=C(O)C=C[C]=NOc1ccccc1 + [H] (hydrogen atom), 106.7
C-H: O=C(O)C=CC=NOc1[c]cccc1 + [H] (hydrogen atom), 114.3
C-H: O=C(O)C=CC=NOc1c[c]ccc1 + [H] (hydrogen atom), 112.6
C-H: O=C(O)C=CC=NOc1cc[c]cc1 + [H] (hydrogen atom), 113.6

### NCCNCN

C-N: [NH2] (amino radical) + [CH2]CNCN, 86.9
C-C: [CH2]N + [CH2]NCN, 75.6
C-N: [CH2]CN + [NH]CN, 83.0
C-N: [NH]CCN + [CH2]N, 77.7
C-N: [CH2]NCCN + [NH2] (amino radical), 79.9
N-H: [NH]CCNCN + [H] (hydrogen atom), 99.5
C-H: N[CH]CNCN + [H] (hydrogen atom), 91.0
C-H: NC[CH]NCN + [H] (hydrogen atom), 92.1
N-H: NCC[N]CN + [H] (hydrogen atom), 93.3
C-H: N[CH]NCCN + [H] (hydrogen atom), 91.3
N-H: [NH]CNCCN + [H] (hydrogen atom), 100.3

### CC(=O)NC1C2CCCCC21

C-C: [CH3] (methyl radical) + O=[C]NC1C2CCCCC21, 87.9
C-N: C[C]=O (acetyl radical) + [NH]C1C2CCCCC12, 90.0
C-N: CC([NH])=O + [CH]1C2CCCCC12, 103.8
C-H: [CH2]C(=O)NC1C2CCCCC21 + [H] (hydrogen atom), 98.4
N-H: CC(=O)[N]C1C2CCCCC21 + [H] (hydrogen atom), 98.7
C-H: CC(=O)N[C]1C2CCCCC12 + [H] (hydrogen atom), 100.5
C-H: CC(=O)NC1[C]2CCCCC21 + [H] (hydrogen atom), 105.6
C-H: CC(=O)NC1C2[CH]CCCC21 + [H] (hydrogen atom), 95.2
C-H: CC(=O)NC1C2C[CH]CCC21 + [H] (hydrogen atom), 97.9

### NNC1CC1C(F)(F)F

N-N: [NH2] (amino radical) + [NH]C1CC1C(F)(F)F, 61.8
C-N: [NH]N + FC(F)(F)C1[CH]C1, 77.8
C-C: NNC1[CH]C1 + F[C](F)F, 110.3
C-F: NNC1CC1[C](F)F + [F] (fluorine atom), 126.6
N-H: [NH]NC1CC1C(F)(F)F + [H] (hydrogen atom), 82.6
N-H: N[N]C1CC1C(F)(F)F + [H] (hydrogen atom), 79.8
C-H: NN[C]1CC1C(F)(F)F + [H] (hydrogen atom), 100.0
C-H: NNC1[CH]C1C(F)(F)F + [H] (hydrogen atom), 110.8
C-H: NNC1C[C]1C(F)(F)F + [H] (hydrogen atom), 111.6